Reaction enthalpies from bond strengths (computed, gas phase, 298.15 K, bond dissociation enthalpies in kcal/mol, from a machine-learned potential, ±0.5 kcal/mol)

C=CC1CCCCC1N + hydrogen sulfide (S) → C=CS + aminocyclohexane (NC1CCCCC1); broken C-C in C=CC1CCCCC1N 101.2, S-H in hydrogen sulfide (S) 90.9; formed C-S in C=CS 86.2, C-H in aminocyclohexane (NC1CCCCC1) 99.8; ΔH 192.1 - 186.0 = 6.1 kcal/mol

C=CC1CCCCC1O + ammonia (N) → C=CC1CC(N)CCC1O + hydrogen ([H][H]); broken C-H in C=CC1CCCCC1O 99.2, N-H in ammonia (N) 107.2; formed C-N in C=CC1CC(N)CCC1O 86.4, H-H in hydrogen ([H][H]) 104.1; ΔH 206.4 - 190.5 = 15.9 kcal/mol

C=CC1CCCCC1OC + hydrogen peroxide (OO) → C=C(O)C1CCCCC1OC + water (O); broken C-H in C=CC1CCCCC1OC 108.2, O-O in hydrogen peroxide (OO) 50.1; formed C-O in C=C(O)C1CCCCC1OC 111.6, H-O in water (O) 118.6; ΔH 158.3 - 230.2 = -71.9 kcal/mol

C=CC1CCCCC1OC(C)=O + hydrogen peroxide (OO) → CC(=O)OC1CCCCC1O + vinyl alcohol (C=CO); broken C-C in C=CC1CCCCC1OC(C)=O 100.8, O-O in hydrogen peroxide (OO) 50.1; formed C-O in CC(=O)OC1CCCCC1O 97.6, C-O in vinyl alcohol (C=CO) 109.7; ΔH 150.9 - 207.3 = -56.4 kcal/mol

C=CC1CCCCC1S(C)(=O)=O + hydrogen fluoride (F) → C=CF + methylsulfonylcyclohexane (CS(=O)(=O)C1CCCCC1); broken C-C in C=CC1CCCCC1S(C)(=O)=O 98.8, F-H in hydrogen fluoride (F) 136.3; formed C-F in C=CF 124.1, C-H in methylsulfonylcyclohexane (CS(=O)(=O)C1CCCCC1) 99.8; ΔH 235.1 - 223.9 = 11.2 kcal/mol